**Computed vibrations (isolated molecules, harmonic)**

**C[Si](C)(C)c1cccc(/C=N/c2nnon2)n1, C10H13N5OSi**

Frequencies (harmonic, cm-1): 22, 26, 50, 63, 84, 112, 120, 150, 166, 176, 176, 190, 191, 216, 230, 248, 272, 360, 379, 391, 432, 535, 576, 623, 630, 658, 660, 680, 694, 704, 709, 746, 767, 768, 774, 822, 826, 867, 867, 872, 917, 946, 947, 1005, 1019, 1026, 1046, 1093, 1101, 1162, 1199, 1254, 1286, 1287, 1291, 1295, 1300, 1356, 1422, 1456, 1461, 1462, 1468, 1471, 1479, 1481, 1490, 1577, 1607, 1620, 1676, 3026, 3030, 3030, 3109, 3110, 3113, 3113, 3114, 3120, 3121, 3184, 3199, 3218
Zero-point energy: 6.107 eV
Entropy at 298.15 K (vibrations below 60 cm^-1 counted as 60): 571.6 J/(mol K)
Rotational constants (GHz): 0.993, 0.165, 0.148

**C[Si](C)(C)c1cccc(CCC[C@@H]2CC[C@@H]3NCSC[C@@H]3C2)c1, C20H33NSSi**

Frequencies (harmonic, cm-1): 22, 31, 43, 47, 56, 71, 94, 99, 119, 136, 155, 171, 174, 177, 191, 194, 201, 204, 208, 232, 244, 257, 294, 314, 325, 335, 363, 365, 379, 416, 439, 444, 470, 472, 509, 516, 568, 578, 629, 645, 674, 680, 689, 700, 701, 717, 756, 764, 768, 778, 789, 796, 813, 823, 846, 859, 862, 868, 877, 886, 906, 918, 926, 945, 948, 958, 974, 996, 1008, 1015, 1027, 1043, 1070, 1078, 1102, 1110, 1119, 1126, 1136, 1140, 1147, 1167, 1178, 1194, 1203, 1217, 1241, 1249, 1255, 1270, 1278, 1286, 1289, 1295, 1298, 1304, 1313, 1323, 1331, 1343, 1348, 1364, 1369, 1378, 1380, 1387, 1388, 1399, 1409, 1416, 1440, 1457, 1458, 1460, 1469, 1469, 1473, 1478, 1479, 1483, 1484, 1490, 1495, 1496, 1498, 1508, 1514, 1620, 1637, 2973, 2999, 3004, 3019, 3021, 3023, 3025, 3025, 3026, 3030, 3032, 3040, 3051, 3055, 3058, 3061, 3065, 3068, 3079, 3087, 3104, 3106, 3107, 3109, 3110, 3112, 3112, 3116, 3146, 3156, 3165, 3190, 3521
Zero-point energy: 13.427 eV
Entropy at 298.15 K (vibrations below 60 cm^-1 counted as 60): 698.5 J/(mol K)
Rotational constants (GHz): 0.258, 0.189, 0.132

**C[Si](C)(C)c1cccc(CCC[C@@H]2CC[C@H]3NCSC[C@@H]3C2)c1, C20H33NSSi**

Frequencies (harmonic, cm-1): 13, 23, 29, 31, 58, 66, 93, 108, 120, 126, 161, 179, 185, 187, 190, 198, 199, 203, 225, 246, 254, 270, 283, 301, 323, 349, 357, 368, 382, 399, 411, 445, 458, 471, 500, 517, 534, 590, 602, 630, 676, 686, 692, 701, 703, 719, 757, 764, 767, 768, 798, 807, 810, 848, 853, 862, 864, 867, 870, 881, 899, 913, 929, 941, 950, 981, 998, 1005, 1014, 1026, 1043, 1066, 1070, 1083, 1102, 1108, 1122, 1128, 1143, 1149, 1155, 1165, 1174, 1194, 1200, 1218, 1245, 1252, 1253, 1272, 1277, 1287, 1287, 1295, 1298, 1302, 1310, 1321, 1325, 1332, 1348, 1353, 1356, 1366, 1376, 1383, 1395, 1397, 1399, 1411, 1441, 1457, 1458, 1461, 1467, 1469, 1470, 1474, 1477, 1483, 1486, 1492, 1494, 1496, 1497, 1502, 1515, 1618, 1639, 2979, 2990, 2998, 3004, 3007, 3008, 3023, 3024, 3026, 3026, 3027, 3032, 3040, 3050, 3051, 3056, 3071, 3072, 3080, 3082, 3092, 3104, 3107, 3109, 3110, 3111, 3113, 3122, 3130, 3162, 3172, 3192, 3500
Zero-point energy: 13.419 eV
Entropy at 298.15 K (vibrations below 60 cm^-1 counted as 60): 698.5 J/(mol K)
Rotational constants (GHz): 0.303, 0.133, 0.115

**C[Si](C)(C)c1cccc(CCCCO)c1, C13H22OSi**

Frequencies (harmonic, cm-1): 14, 19, 43, 56, 84, 96, 130, 155, 167, 172, 182, 184, 195, 198, 215, 237, 254, 278, 286, 370, 379, 386, 445, 505, 523, 601, 630, 675, 691, 701, 702, 718, 761, 767, 771, 802, 833, 847, 862, 865, 889, 915, 928, 948, 958, 997, 1008, 1016, 1088, 1092, 1106, 1115, 1143, 1175, 1194, 1216, 1242, 1270, 1286, 1287, 1288, 1294, 1303, 1336, 1344, 1348, 1371, 1414, 1440, 1455, 1457, 1459, 1461, 1470, 1470, 1478, 1481, 1494, 1501, 1515, 1527, 1621, 1639, 3000, 3021, 3025, 3026, 3027, 3029, 3033, 3047, 3075, 3078, 3098, 3107, 3108, 3109, 3111, 3112, 3114, 3128, 3165, 3172, 3192, 3862
Zero-point energy: 8.708 eV
Entropy at 298.15 K (vibrations below 60 cm^-1 counted as 60): 583.7 J/(mol K)
Rotational constants (GHz): 0.846, 0.241, 0.218